Calculated forces (±0.009 eV/Å), one bond to hydrogen stretched or pressed. Atoms in the order of the SMILES, hydrogens last

molecule,bond,relaxed length (Å),length (Å),"force on H, away from its neighbour (eV/Å)",energy above the relaxed shape (eV)
C#CC/C(=C\C=C)C(=O)c1ccccc1,C3–H18,1.089,1.003,3.725,0.149